Bond lengths and angles (calculated, gas phase, atoms numbered as in the SMILES, hydrogens last):

CC(C)(C)NC(=O)NC=O:

bond: length (Å)
C1-C2: 1.523
C2-C3: 1.526
C2-C4: 1.526
C2-N5: 1.469
N5-C6: 1.340
C6=O7: 1.216
C6-N8: 1.423
N8-C9: 1.361
C9=O10: 1.215

angle: value (degrees)
C1-C2-C3: 110.0
C1-C2-C4: 109.9
C1-C2-N5: 105.8
C3-C2-C4: 110.6
C3-C2-N5: 110.2
C4-C2-N5: 110.2
C2-N5-C6: 123.9
N5-C6-O7: 127.4
N5-C6-N8: 114.7
O7-C6-N8: 118.0
C6-N8-C9: 129.5
N8-C9-O10: 125.8

CC(C)(C)NC(=O)NCCl:

bond: length (Å)
C1-C2: 1.525
C2-C3: 1.527
C2-C4: 1.523
C2-N5: 1.471
N5-C6: 1.363
C6=O7: 1.215
C6-N8: 1.399
N8-C9: 1.414
C9-Cl10: 1.815

angle: value (degrees)
C1-C2-C3: 110.7
C1-C2-C4: 109.7
C1-C2-N5: 109.7
C3-C2-C4: 109.9
C3-C2-N5: 110.8
C4-C2-N5: 105.8
C2-N5-C6: 123.6
N5-C6-O7: 124.9
N5-C6-N8: 113.4
O7-C6-N8: 121.7
C6-N8-C9: 117.7
N8-C9-Cl10: 113.1

CC(C)(C)NC(=O)NCF:

bond: length (Å)
C1-C2: 1.523
C2-C3: 1.527
C2-C4: 1.524
C2-N5: 1.472
N5-C6: 1.366
C6=O7: 1.216
C6-N8: 1.391
N8-C9: 1.400
C9-F10: 1.407

angle: value (degrees)
C1-C2-C3: 109.8
C1-C2-C4: 109.6
C1-C2-N5: 105.7
C3-C2-C4: 110.8
C3-C2-N5: 111.1
C4-C2-N5: 109.7
C2-N5-C6: 122.8
N5-C6-O7: 125.5
N5-C6-N8: 114.1
O7-C6-N8: 120.5
C6-N8-C9: 125.4
N8-C9-F10: 112.3

CC(C)(C)NC(=O)NCc1ccccc1:

bond: length (Å)
C1-C2: 1.525
C2-C3: 1.527
C2-C4: 1.524
C2-N5: 1.470
N5-C6: 1.372
C6=O7: 1.220
C6-N8: 1.384
N8-C9: 1.456
C9-C10: 1.508
C10:C11: 1.392
C11:C12: 1.393
C12:C13: 1.389
C13:C14: 1.393
C14:C15: 1.389
C15:C10: 1.397

angle: value (degrees)
C1-C2-C3: 110.7
C1-C2-C4: 109.4
C1-C2-N5: 109.9
C3-C2-C4: 109.8
C3-C2-N5: 111.1
C4-C2-N5: 105.8
C2-N5-C6: 123.2
N5-C6-O7: 123.9
N5-C6-N8: 113.4
O7-C6-N8: 122.6
C6-N8-C9: 118.7
N8-C9-C10: 113.2
C9-C10-C11: 120.6
C9-C10-C15: 120.4

CC(C)(C)NC(=O)N[SiH3]:

bond: length (Å)
C1-C2: 1.523
C2-C3: 1.527
C2-C4: 1.526
C2-N5: 1.469
N5-C6: 1.359
C6=O7: 1.226
C6-N8: 1.378
N8-Si9: 1.741

angle: value (degrees)
C1-C2-C3: 109.9
C1-C2-C4: 109.6
C1-C2-N5: 106.0
C3-C2-C4: 110.6
C3-C2-N5: 110.6
C4-C2-N5: 110.1
C2-N5-C6: 124.3
N5-C6-O7: 124.3
N5-C6-N8: 116.9
O7-C6-N8: 118.9
C6-N8-Si9: 116.4

CC(C)(C)NC(=O)Nc1ccc([N+](=O)[O-])cc1:

bond: length (Å)
C1-C2: 1.525
C2-C3: 1.523
C2-C4: 1.527
C2-N5: 1.472
N5-C6: 1.367
C6=O7: 1.215
C6-N8: 1.391
N8-C9: 1.393
C9:C10: 1.399
C10:C11: 1.387
C11:C12: 1.385
C12-N13: 1.461
N13=O14: 1.223
N13-O15: 1.224
C12:C16: 1.387
C16:C17: 1.382
C17:C9: 1.402

angle: value (degrees)
C1-C2-C3: 109.6
C1-C2-C4: 110.8
C1-C2-N5: 109.8
C3-C2-C4: 109.8
C3-C2-N5: 105.6
C4-C2-N5: 111.0
C2-N5-C6: 123.5
N5-C6-O7: 124.3
N5-C6-N8: 112.4
O7-C6-N8: 123.4
C6-N8-C9: 127.6
N8-C9-C10: 123.7
N8-C9-C17: 116.8
C10-C9-C17: 119.5